## Electron affinities of radicals (calculated, isolated molecules, 298.15 K, machine-learned potential, ±0.5 kcal/mol)

radical: anion | electron affinity (kcal/mol)
[O]B(O)CCO[N+](=O)[O-]: O=[N+]([O-])OCCB([O-])O | 79.7